Conformers (computed, isolated molecules, atoms numbered as in the SMILES, hydrogens last, from a machine-learned potential, ±0.4 kJ/mol):

C=CO/N=C\[C@H]1CCCNC1:

{"conformer": "1", "shape": "C1-C2-O3-N4 -179°; C2-O3-N4-C5 179°; N4-C5-C6-C7 78°; C5 on C6 axial", "delta_e_kj_per_mol": 0.0}
{"conformer": "2", "shape": "C1-C2-O3-N4 -178°; C2-O3-N4-C5 -179°; N4-C5-C6-C7 158°; C5 on C6 equatorial", "delta_e_kj_per_mol": 2.2}
{"conformer": "3", "shape": "C1-C2-O3-N4 -180°; C2-O3-N4-C5 -180°; N4-C5-C6-C7 117°; C5 on C6 equatorial", "delta_e_kj_per_mol": 5.5}
{"conformer": "4", "shape": "C1-C2-O3-N4 0°; C2-O3-N4-C5 -179°; N4-C5-C6-C7 118°; C5 on C6 equatorial", "delta_e_kj_per_mol": 7.7}
{"conformer": "5", "shape": "C1-C2-O3-N4 180°; C2-O3-N4-C5 180°; N4-C5-C6-C7 -63°; C5 on C6 equatorial", "delta_e_kj_per_mol": 11.6}

C=CO/N=C/c1c(S(N)(=O)=O)cc(C(=O)F)c(CN)c1C:

{"conformer": "1", "shape": "C1-C2-O3-N4 -175°; C2-O3-N4-C5 -179°; N4-C5-C6-C7 71°; C6-C7-S8-N9 -75°; C7-S8-N9-H26 57°; hydrogen bond N9-H···N4 2.19 Å", "delta_e_kj_per_mol": 0.0}
{"conformer": "2", "shape": "C1-C2-O3-N4 -177°; C2-O3-N4-C5 -176°; N4-C5-C6-C7 80°; C6-C7-S8-N9 -78°; C7-S8-N9-H26 -141°", "delta_e_kj_per_mol": 2.0}
{"conformer": "3", "shape": "C1-C2-O3-N4 -172°; C2-O3-N4-C5 -177°; N4-C5-C6-C7 62°; C6-C7-S8-N9 -79°; C7-S8-N9-H26 82°; hydrogen bond N9-H···N4 2.28 Å", "delta_e_kj_per_mol": 2.2}
{"conformer": "4", "shape": "C1-C2-O3-N4 -179°; C2-O3-N4-C5 -177°; N4-C5-C6-C7 -136°; C6-C7-S8-N9 -68°; C7-S8-N9-H26 -96°", "delta_e_kj_per_mol": 4.1}
{"conformer": "5", "shape": "C1-C2-O3-N4 -179°; C2-O3-N4-C5 179°; N4-C5-C6-C7 113°; C6-C7-S8-N9 -67°; C7-S8-N9-H26 115°", "delta_e_kj_per_mol": 5.9}

C=CO/N=C\c1c(S(N)(=O)=O)cc(C(=O)F)c(CN)c1C:

{"conformer": "1", "shape": "C1-C2-O3-N4 176°; C2-O3-N4-C5 179°; N4-C5-C6-C7 102°; C6-C7-S8-N9 -68°; C7-S8-N9-H26 67°", "delta_e_kj_per_mol": 0.0}
{"conformer": "2", "shape": "C1-C2-O3-N4 -1°; C2-O3-N4-C5 -180°; N4-C5-C6-C7 109°; C6-C7-S8-N9 -66°; C7-S8-N9-H26 112°", "delta_e_kj_per_mol": 5.4}
{"conformer": "3", "shape": "C1-C2-O3-N4 -178°; C2-O3-N4-C5 -179°; N4-C5-C6-C7 -113°; C6-C7-S8-N9 65°; C7-S8-N9-H26 -116°", "delta_e_kj_per_mol": 6.1}
{"conformer": "4", "shape": "C1-C2-O3-N4 3°; C2-O3-N4-C5 -178°; N4-C5-C6-C7 -119°; C6-C7-S8-N9 -66°; C7-S8-N9-H26 -101°", "delta_e_kj_per_mol": 9.1}
{"conformer": "5", "shape": "C1-C2-O3-N4 180°; C2-O3-N4-C5 -179°; N4-C5-C6-C7 -119°; C6-C7-S8-N9 -66°; C7-S8-N9-H26 -98°", "delta_e_kj_per_mol": 10.0}

C=CO/N=C\c1c[nH]c(Cl)n1:

{"conformer": "1", "shape": "C1-C2-O3-N4 -180°; C2-O3-N4-C5 180°; N4-C5-C6-C7 0°", "delta_e_kj_per_mol": 0.0}
{"conformer": "2", "shape": "C1-C2-O3-N4 0°; C2-O3-N4-C5 -180°; N4-C5-C6-C7 0°", "delta_e_kj_per_mol": 2.9}
{"conformer": "3", "shape": "C1-C2-O3-N4 -180°; C2-O3-N4-C5 -180°; N4-C5-C6-C7 -180°", "delta_e_kj_per_mol": 24.3}
{"conformer": "4", "shape": "C1-C2-O3-N4 0°; C2-O3-N4-C5 180°; N4-C5-C6-C7 180°", "delta_e_kj_per_mol": 26.4}